Bond dissociation enthalpies (computed, isolated molecules, 298.15 K, some bonds left out, ±0.02 eV)

CSCCC(Br)c1cccs1

bond	radicals formed	bond dissociation enthalpy (eV)
C-S	[CH3] + [S]CCC(Br)c1cccs1	3.199
C-S	C[S] + [CH2]CC(Br)c1cccs1	3.200
C-C	[CH2]SC + [CH2]C(Br)c1cccs1	3.519
C-C	[CH2]CSC + Br[CH]c1cccs1	3.303
C-Br	CSCC[CH]c1cccs1 + [Br]	2.468
C-C	CSCC[CH]Br + [c]1cccs1	4.654
C-H	[CH2]SCCC(Br)c1cccs1 + [H]	4.057
C-H	CS[CH]CC(Br)c1cccs1 + [H]	4.045
C-H	CSC[CH]C(Br)c1cccs1 + [H]	4.214
C-H	CSCC[C](Br)c1cccs1 + [H]	3.705
C-H	CSCCC(Br)c1[c]ccs1 + [H]	5.033
C-H	CSCCC(Br)c1c[c]cs1 + [H]	5.017
C-H	CSCCC(Br)c1cc[c]s1 + [H]	5.101

CSCCC(C)Br

bond	radicals formed	bond dissociation enthalpy (eV)
C-S	[CH3] + CC(Br)CC[S]	3.174
C-S	C[S] + [CH2]CC(C)Br	3.186
C-C	[CH2]SC + [CH2]C(C)Br	3.482
C-C	[CH2]CSC + C[CH]Br	3.848
C-C	CSCC[CH]Br + [CH3]	3.908
C-Br	C[CH]CCSC + [Br]	3.126
C-H	[CH2]SCCC(C)Br + [H]	4.042
C-H	CS[CH]CC(C)Br + [H]	4.022
C-H	CSC[CH]C(C)Br + [H]	4.156
C-H	CSCC[C](C)Br + [H]	4.244
C-H	[CH2]C(Br)CCSC + [H]	4.356

C[Si](C)(C)CCC(Br)c1cccs1

bond	radicals formed	bond dissociation enthalpy (eV)
C-Si	[CH3] + C[Si](C)CCC(Br)c1cccs1	4.047
C-Si	C[Si](C)C + [CH2]CC(Br)c1cccs1	3.954
C-C	[CH2][Si](C)(C)C + [CH2]C(Br)c1cccs1	3.739
C-C	[CH2]C[Si](C)(C)C + Br[CH]c1cccs1	3.240
C-Br	C[Si](C)(C)CC[CH]c1cccs1 + [Br]	2.477
C-C	C[Si](C)(C)CC[CH]Br + [c]1cccs1	4.660
C-H	[CH2][Si](C)(C)CCC(Br)c1cccs1 + [H]	4.393
C-H	C[Si](C)(C)[CH]CC(Br)c1cccs1 + [H]	4.229
C-H	C[Si](C)(C)CC[C](Br)c1cccs1 + [H]	3.669
C-H	C[Si](C)(C)CCC(Br)c1[c]ccs1 + [H]	5.018
C-H	C[Si](C)(C)CCC(Br)c1c[c]cs1 + [H]	5.014
C-H	C[Si](C)(C)CCC(Br)c1cc[c]s1 + [H]	5.100

C[Si](C)(C)CCC(O)Br

bond	radicals formed	bond dissociation enthalpy (eV)
C-Si	[CH3] + C[Si](C)CCC(O)Br	4.040
C-Si	C[Si](C)C + [CH2]CC(O)Br	3.922
C-C	[CH2][Si](C)(C)C + [CH2]C(O)Br	3.715
C-C	[CH2]C[Si](C)(C)C + O[CH]Br	3.761
C-O	C[Si](C)(C)CC[CH]Br + [OH]	4.210
C-Br	C[Si](C)(C)CC[CH]O + [Br]	3.075
C-H	[CH2][Si](C)(C)CCC(O)Br + [H]	4.399
C-H	C[Si](C)(C)[CH]CC(O)Br + [H]	4.249
C-H	C[Si](C)(C)C[CH]C(O)Br + [H]	4.055
C-H	C[Si](C)(C)CC[C](O)Br + [H]	4.124
O-H	C[Si](C)(C)CCC([O])Br + [H]	4.570

Cc1ccc(C(Br)CCCN)cc1

bond	radicals formed	bond dissociation enthalpy (eV)
C-C	[CH3] + NCCCC(Br)c1cc[c]cc1	4.486
C-C	Cc1cc[c]cc1 + NCCC[CH]Br	4.422
C-Br	Cc1ccc([CH]CCCN)cc1 + [Br]	2.604
C-C	Cc1ccc([CH]Br)cc1 + [CH2]CCN	3.412
C-C	[CH2]C(Br)c1ccc(C)cc1 + [CH2]CN	3.825
C-C	[CH2]CC(Br)c1ccc(C)cc1 + [CH2]N	3.583
C-N	[CH2]CCC(Br)c1ccc(C)cc1 + [NH2]	3.728
C-H	[CH2]c1ccc(C(Br)CCCN)cc1 + [H]	3.869
C-H	Cc1[c]cc(C(Br)CCCN)cc1 + [H]	4.881
C-H	Cc1c[c]c(C(Br)CCCN)cc1 + [H]	4.879
C-H	Cc1ccc([C](Br)CCCN)cc1 + [H]	3.802
C-H	Cc1ccc(C(Br)[CH]CCN)cc1 + [H]	4.146
C-H	Cc1ccc(C(Br)C[CH]CN)cc1 + [H]	4.296
C-H	Cc1ccc(C(Br)CC[CH]N)cc1 + [H]	3.973
N-H	Cc1ccc(C(Br)CCC[NH])cc1 + [H]	4.321

Cc1ccc(CCC(Br)C2CC2)cc1

bond	radicals formed	bond dissociation enthalpy (eV)
C-C	[CH3] + BrC(CCc1cc[c]cc1)C1CC1	4.479
C-C	Cc1cc[c]cc1 + [CH2]CC(Br)C1CC1	4.483
C-C	[CH2]c1ccc(C)cc1 + [CH2]C(Br)C1CC1	3.287
C-C	[CH2]Cc1ccc(C)cc1 + Br[CH]C1CC1	3.824
C-Br	Cc1ccc(CC[CH]C2CC2)cc1 + [Br]	3.022
C-C	Cc1ccc(CC[CH]Br)cc1 + [CH]1CC1	4.270
C-H	[CH2]c1ccc(CCC(Br)C2CC2)cc1 + [H]	3.819
C-H	Cc1[c]cc(CCC(Br)C2CC2)cc1 + [H]	4.814
C-H	Cc1c[c]c(CCC(Br)C2CC2)cc1 + [H]	4.809
C-H	Cc1ccc([CH]CC(Br)C2CC2)cc1 + [H]	3.853
C-H	Cc1ccc(C[CH]C(Br)C2CC2)cc1 + [H]	4.134
C-H	Cc1ccc(CC[C](Br)C2CC2)cc1 + [H]	4.091
C-H	Cc1ccc(CCC(Br)[C]2CC2)cc1 + [H]	4.489
C-H	Cc1ccc(CCC(Br)C2[CH]C2)cc1 + [H]	4.683

Cc1ccc(CCCBr)cc1

bond	radicals formed	bond dissociation enthalpy (eV)
C-C	[CH3] + BrCCCc1cc[c]cc1	4.482
C-C	Cc1cc[c]cc1 + [CH2]CCBr	4.521
C-C	[CH2]c1ccc(C)cc1 + [CH2]CBr	3.307
C-C	[CH2]Cc1ccc(C)cc1 + [CH2]Br	3.965
C-Br	[CH2]CCc1ccc(C)cc1 + [Br]	3.143
C-H	[CH2]c1ccc(CCCBr)cc1 + [H]	3.877
C-H	Cc1[c]cc(CCCBr)cc1 + [H]	4.877
C-H	Cc1c[c]c(CCCBr)cc1 + [H]	4.899
C-H	Cc1ccc([CH]CCBr)cc1 + [H]	3.842
C-H	Cc1ccc(C[CH]CBr)cc1 + [H]	4.178
C-H	Cc1ccc(CC[CH]Br)cc1 + [H]	4.302

Clc1ccc(C(Br)CCC2CCC2)cc1

bond	radicals formed	bond dissociation enthalpy (eV)
C-Cl	[Cl] + BrC(CCC1CCC1)c1cc[c]cc1	4.210
C-C	Clc1cc[c]cc1 + Br[CH]CCC1CCC1	4.434
C-Br	Clc1ccc([CH]CCC2CCC2)cc1 + [Br]	2.561
C-C	Clc1ccc([CH]Br)cc1 + [CH2]CC1CCC1	3.405
C-C	[CH2]C(Br)c1ccc(Cl)cc1 + [CH2]C1CCC1	3.782
C-C	[CH2]CC(Br)c1ccc(Cl)cc1 + [CH]1CCC1	3.937
C-H	Clc1[c]cc(C(Br)CCC2CCC2)cc1 + [H]	4.957
C-H	Clc1c[c]c(C(Br)CCC2CCC2)cc1 + [H]	4.899
C-H	Clc1ccc([C](Br)CCC2CCC2)cc1 + [H]	3.780
C-H	Clc1ccc(C(Br)[CH]CC2CCC2)cc1 + [H]	4.174
C-H	Clc1ccc(C(Br)C[CH]C2CCC2)cc1 + [H]	4.199
C-H	Clc1ccc(C(Br)CC[C]2CCC2)cc1 + [H]	4.229
C-H	Clc1ccc(C(Br)CCC2[CH]CC2)cc1 + [H]	4.351
C-H	Clc1ccc(C(Br)CCC2C[CH]C2)cc1 + [H]	4.336